Conformers, computed (isolated molecules, atoms numbered as in the SMILES, hydrogens last, machine-learned potential, ±0.1 kcal/mol)

O=C(O)[C@H]1C=C1[SiH3]

conformer,shape,relative energy (kcal/mol)
1,O1-C2-O3-H8 0°; O1-C2-C4-C5 -29°,0.00
2,O1-C2-O3-H8 179°; O1-C2-C4-C5 150°,3.98
3,O1-C2-O3-H8 0°; O1-C2-C4-C5 64°,5.42

13
O=C(O)[C@H]1C=C1[SiH3] conformer 1, 0.00 kcal/mol
O -1.1643 -0.9354 1.6112
C -0.0081 -1.1012 1.3166
O 0.9148 -1.5371 2.2009
C 0.5875 -0.8559 -0.0211
C -0.2868 -1.0021 -1.2179
C -0.0692 0.2300 -0.8857
Si -0.2903 2.0505 -1.0050
H 0.4453 -1.6649 3.0343
H 1.6541 -1.0299 -0.0881
H -0.7666 -1.7251 -1.8489
H -0.7999 2.5481 0.2824
H 1.0190 2.6645 -1.2875
H -1.2354 2.3585 -2.0910

13
O=C(O)[C@H]1C=C1[SiH3] conformer 2, 3.98 kcal/mol
O 0.4877 -2.4383 -1.8141
C 0.0901 -1.3683 -1.4478
O -1.1671 -0.9622 -1.7390
C 0.9221 -0.4152 -0.6535
C 0.7230 1.0574 -0.7647
C 0.2490 0.5535 0.3360
Si -0.5505 0.6325 1.9946
H -1.3087 -0.0880 -1.3587
H 1.8996 -0.8203 -0.4236
H 0.9169 1.9187 -1.3770
H -0.9101 2.0276 2.2953
H 0.4032 0.1155 2.9887
H -1.7551 -0.2129 1.9637

13
O=C(O)[C@H]1C=C1[SiH3] conformer 3, 5.42 kcal/mol
O 2.0359 0.0895 2.1088
C 1.5677 0.0849 1.0004
O 1.9206 0.9904 0.0619
C 0.5558 -0.8931 0.4843
C -0.7889 -0.9394 1.1005
C -0.7641 -0.3814 -0.0784
Si -1.5408 0.4647 -1.5129
H 2.5753 1.5676 0.4764
H 1.0057 -1.7921 0.0720
H -1.3506 -1.2438 1.9634
H -2.9967 0.5471 -1.3050
H -1.2497 -0.3100 -2.7318
H -0.9703 1.8157 -1.6398

O=C(O)CC1=C[C@H]1CF

conformer,shape,relative energy (kcal/mol)
1,O1-C2-O3-H10 0°; O1-C2-C4-C5 -1°; C2-C4-C5-C6 -132°; C6-C7-C8-F9 -85°,0.00
2,O1-C2-O3-H10 0°; O1-C2-C4-C5 -1°; C2-C4-C5-C6 -2°; C6-C7-C8-F9 140°,0.19
3,O1-C2-O3-H10 0°; O1-C2-C4-C5 -9°; C2-C4-C5-C6 116°; C6-C7-C8-F9 139°,0.71
4,O1-C2-O3-H10 3°; O1-C2-C4-C5 -140°; C2-C4-C5-C6 -132°; C6-C7-C8-F9 144°,0.90
5,O1-C2-O3-H10 0°; O1-C2-C4-C5 -2°; C2-C4-C5-C6 -3°; C6-C7-C8-F9 -84°,0.95

16
O=C(O)CC1=C[C@H]1CF conformer 1, 0.00 kcal/mol
O 0.9450 -1.5282 0.8075
C -0.2174 -1.8029 0.6847
O -0.7224 -3.0176 0.9742
C -1.3028 -0.8772 0.1959
C -0.7968 0.4719 -0.1118
C -0.8788 1.7593 -0.0188
C 0.2250 1.2379 -0.9044
C 1.6498 1.2929 -0.4495
F 2.1910 2.5431 -0.7581
H 0.0178 -3.5569 1.2800
H -1.7390 -1.3330 -0.6961
H -2.0920 -0.8440 0.9469
H -1.3648 2.6402 0.3544
H 0.1013 1.3147 -1.9830
H 1.7178 1.1531 0.6278
H 2.2663 0.5468 -0.9497

16
O=C(O)CC1=C[C@H]1CF conformer 2, 0.19 kcal/mol
O 0.7946 -1.6106 -2.1360
C -0.2215 -0.9724 -2.1386
O -1.0188 -0.8624 -3.2213
C -0.7897 -0.1950 -0.9797
C 0.0280 -0.2983 0.2381
C 1.0441 -0.7609 0.8873
C 0.1057 0.1194 1.6792
C 0.4981 1.5197 2.0308
F -0.6010 2.3719 1.9002
H -0.5996 -1.3796 -3.9202
H -1.8042 -0.5500 -0.7885
H -0.9007 0.8480 -1.2825
H 1.9256 -1.3711 0.9202
H -0.5746 -0.3428 2.3917
H 0.8392 1.6029 3.0628
H 1.2748 1.8813 1.3566

16
O=C(O)CC1=C[C@H]1CF conformer 3, 0.71 kcal/mol
O -2.3576 -0.5250 -0.3703
C -1.8784 0.4079 -0.9531
O -2.6139 1.4053 -1.4835
C -0.4082 0.6296 -1.2121
C 0.4192 -0.3435 -0.4787
C 1.2548 -1.3289 -0.4366
C 0.7334 -0.8499 0.8985
C 1.6148 -0.0486 1.8038
F 0.8868 0.9944 2.3815
H -3.5364 1.1928 -1.2940
H -0.1647 1.6492 -0.9105
H -0.2410 0.5634 -2.2875
H 1.8664 -2.0589 -0.9320
H -0.0238 -1.4406 1.4071
H 2.0125 -0.6462 2.6240
H 2.4361 0.3990 1.2434

16
O=C(O)CC1=C[C@H]1CF conformer 4, 0.90 kcal/mol
O 0.7879 -1.8480 2.3190
C 0.3126 -1.5446 1.2594
O -1.0105 -1.4113 1.0538
C 1.1047 -1.3056 -0.0053
C 0.6057 -0.1578 -0.7882
C 0.2270 0.3891 -1.8968
C 0.2407 1.2968 -0.6896
C -1.0455 1.7036 -0.0408
F -0.8749 1.7850 1.3423
H -1.4350 -1.5618 1.9078
H 1.0629 -2.2163 -0.6045
H 2.1378 -1.1442 0.2966
H 0.0461 0.3333 -2.9533
H 1.0387 2.0297 -0.5928
H -1.3764 2.6877 -0.3736
H -1.8220 0.9644 -0.2340

O=C(O)CC1=C[C@H]1CO

conformer,shape,relative energy (kcal/mol)
1,O1-C2-O3-H10 -1°; O1-C2-C4-C5 -14°; C2-C4-C5-C6 -136°; C6-C7-C8-O9 146°; C7-C8-O9-H17 -65°; hydrogen bond O9-H···O1 2.00 Å,0.00
2,O1-C2-O3-H10 178°; O1-C2-C4-C5 -125°; C2-C4-C5-C6 146°; C6-C7-C8-O9 122°; C7-C8-O9-H17 170°; hydrogen bond O3-H···O9 1.83 Å,1.72
3,O1-C2-O3-H10 0°; O1-C2-C4-C5 -143°; C2-C4-C5-C6 -133°; C6-C7-C8-O9 22°; C7-C8-O9-H17 58°,2.28
4,O1-C2-O3-H10 -1°; O1-C2-C4-C5 -5°; C2-C4-C5-C6 -2°; C6-C7-C8-O9 40°; C7-C8-O9-H17 -44°,2.55
5,O1-C2-O3-H10 1°; O1-C2-C4-C5 161°; C2-C4-C5-C6 -115°; C6-C7-C8-O9 25°; C7-C8-O9-H17 61°,2.74

17
O=C(O)CC1=C[C@H]1CO conformer 1, 0.00 kcal/mol
O -0.4973 -1.1773 1.4816
C -1.3741 -1.2363 0.6590
O -2.4983 -1.9450 0.8522
C -1.3790 -0.5822 -0.6985
C -0.3298 0.4404 -0.8696
C 0.0190 1.6160 -1.2870
C 1.1450 0.7323 -0.8063
C 1.8256 0.9914 0.5137
O 2.2445 -0.2019 1.1489
H -2.4171 -2.3611 1.7201
H -2.3706 -0.1721 -0.8839
H -1.2330 -1.3879 -1.4239
H -0.2435 2.5572 -1.7323
H 1.7914 0.2661 -1.5484
H 2.7284 1.5830 0.3600
H 1.1482 1.5658 1.1558
H 1.4405 -0.6885 1.3587

17
O=C(O)CC1=C[C@H]1CO conformer 2, 1.72 kcal/mol
O -2.4387 -2.3588 -0.6022
C -1.5910 -1.5156 -0.6994
O -1.8447 -0.3354 -1.2749
C -0.1652 -1.7288 -0.2086
C 0.2729 -0.6919 0.7488
C 0.9299 -0.2773 1.7832
C 0.1928 0.7866 1.0111
C 0.8994 1.7011 0.0524
O 0.2673 1.5074 -1.2246
H -1.0721 0.2578 -1.2602
H -0.1008 -2.7224 0.2246
H 0.4913 -1.6874 -1.0823
H 1.5599 -0.4709 2.6302
H -0.7361 1.1853 1.4118
H 0.8092 2.7458 0.3548
H 1.9563 1.4349 -0.0165
H 0.5697 2.1696 -1.8479

17
O=C(O)CC1=C[C@H]1CO conformer 3, 2.28 kcal/mol
O -2.6715 1.6314 0.7052
C -1.6648 0.9945 0.8425
O -1.6764 -0.3436 1.0510
C -0.2679 1.5637 0.8502
C 0.7446 0.7002 0.2043
C 1.9102 0.1340 0.2249
C 1.1078 -0.0769 -1.0290
C 0.4849 -1.4274 -1.3340
O 0.3076 -2.2317 -0.1887
H -2.6052 -0.6098 1.0587
H 0.0027 1.7391 1.8932
H -0.3252 2.5311 0.3541
H 2.8342 -0.0692 0.7327
H 1.3856 0.4728 -1.9282
H 1.1449 -1.9862 -1.9971
H -0.4642 -1.2816 -1.8634
H -0.2473 -1.7404 0.4236

17
O=C(O)CC1=C[C@H]1CO conformer 4, 2.55 kcal/mol
O 0.2361 -1.2865 2.4741
C -0.3241 -0.2287 2.3888
O -1.0231 0.3174 3.4055
C -0.3688 0.6639 1.1759
C 0.4669 0.1771 0.0678
C 1.2976 -0.6864 -0.4264
C 0.8735 0.4224 -1.3536
C -0.1060 0.1605 -2.4816
O -1.1505 -0.7167 -2.1039
H -0.9678 -0.3070 4.1397
H -0.0732 1.6716 1.4735
H -1.4085 0.7446 0.8513
H 1.8869 -1.5734 -0.2893
H 1.5779 1.2232 -1.5742
H 0.4289 -0.2289 -3.3545
H -0.5883 1.0915 -2.7782
H -0.7576 -1.4444 -1.6149

O=C(O)CC1=C[C@H]1Cc1ccccc1

conformer,shape,relative energy (kcal/mol)
1,O1-C2-O3-H15 0°; O1-C2-C4-C5 2°; C2-C4-C5-C6 -2°; C6-C7-C8-C9 141°; C7-C8-C9-C10 82°,0.00
2,O1-C2-O3-H15 0°; O1-C2-C4-C5 -1°; C2-C4-C5-C6 -3°; C6-C7-C8-C9 137°; C7-C8-C9-C10 -95°,0.02
3,O1-C2-O3-H15 0°; O1-C2-C4-C5 -10°; C2-C4-C5-C6 125°; C6-C7-C8-C9 138°; C7-C8-C9-C10 -99°,0.31
4,O1-C2-O3-H15 0°; O1-C2-C4-C5 -13°; C2-C4-C5-C6 126°; C6-C7-C8-C9 141°; C7-C8-C9-C10 -92°,0.32

O=C(O)CC1=C[C@H]1c1ccc(F)cc1

conformer,shape,relative energy (kcal/mol)
1,O1-C2-O3-H15 0°; O1-C2-C4-C5 -3°; C2-C4-C5-C6 3°; C6-C7-C8-C9 24°,0.00
2,O1-C2-O3-H15 0°; O1-C2-C4-C5 -4°; C2-C4-C5-C6 129°; C6-C7-C8-C9 -158°,0.32
3,O1-C2-O3-H15 2°; O1-C2-C4-C5 -104°; C2-C4-C5-C6 -127°; C6-C7-C8-C9 24°,0.84
4,O1-C2-O3-H15 0°; O1-C2-C4-C5 -176°; C2-C4-C5-C6 2°; C6-C7-C8-C9 24°,1.09

O=C(O)C[C@H]1C=C1CCl

conformer,shape,relative energy (kcal/mol)
1,O1-C2-O3-H10 1°; O1-C2-C4-C5 20°; C2-C4-C5-C6 -132°; C6-C7-C8-Cl9 2°,0.00
2,O1-C2-O3-H10 0°; O1-C2-C4-C5 -107°; C2-C4-C5-C6 -145°; C6-C7-C8-Cl9 0°,0.90
3,O1-C2-O3-H10 0°; O1-C2-C4-C5 -5°; C2-C4-C5-C6 -149°; C6-C7-C8-Cl9 110°,0.96
4,O1-C2-O3-H10 2°; O1-C2-C4-C5 -105°; C2-C4-C5-C6 -144°; C6-C7-C8-Cl9 -127°,1.17
5,O1-C2-O3-H10 0°; O1-C2-C4-C5 94°; C2-C4-C5-C6 -29°; C6-C7-C8-Cl9 -124°,1.31

16
O=C(O)C[C@H]1C=C1CCl conformer 1, 0.00 kcal/mol
O -1.0765 -1.6939 -0.0146
C -0.7406 -1.3252 -1.1106
O -1.2273 -1.8807 -2.2387
C 0.2147 -0.1987 -1.4079
C 1.0882 0.1452 -0.2251
C 1.2796 1.5717 0.2217
C 0.5073 0.8471 0.9644
C -0.3684 0.6377 2.1211
Cl -0.5743 2.1330 3.0735
H -1.8525 -2.5608 -1.9580
H 0.7996 -0.4628 -2.2889
H -0.3998 0.6616 -1.6847
H 1.8911 -0.5688 -0.0524
H 1.7607 2.5094 0.0181
H 0.0491 -0.1183 2.7814
H -1.3508 0.3036 1.8006

16
O=C(O)C[C@H]1C=C1CCl conformer 2, 0.90 kcal/mol
O -2.0799 2.3892 -0.2318
C -1.1024 1.7143 -0.4164
O 0.1251 2.0929 0.0182
C -1.0620 0.3736 -1.0924
C -0.8257 -0.7342 -0.0775
C -0.0136 -1.9511 -0.4282
C 0.5655 -1.0981 0.3527
C 1.7104 -0.6365 1.1447
Cl 3.0790 -1.7757 1.0511
H -0.0002 2.9433 0.4583
H -0.2516 0.3690 -1.8211
H -2.0112 0.2358 -1.6055
H -1.6347 -0.8363 0.6435
H 0.0086 -2.8758 -0.9726
H 2.0552 0.3287 0.7841
H 1.4373 -0.5392 2.1929

16
O=C(O)C[C@H]1C=C1CCl conformer 3, 0.96 kcal/mol
O -1.0589 0.3471 -1.9817
C -1.3456 -0.5674 -1.2549
O -1.8784 -1.7194 -1.7150
C -1.1837 -0.5904 0.2409
C -0.4928 0.6506 0.7478
C 0.3870 0.6056 1.9719
C 1.0004 0.6927 0.8331
C 2.2314 0.7266 0.0350
Cl 2.3671 -0.7877 -0.9198
H -1.9530 -1.6162 -2.6720
H -0.6202 -1.4864 0.5052
H -2.1801 -0.7052 0.6742
H -1.0201 1.5724 0.5184
H 0.4153 0.5476 3.0439
H 2.2138 1.5395 -0.6846
H 3.1176 0.7907 0.6576

16
O=C(O)C[C@H]1C=C1CCl conformer 4, 1.17 kcal/mol
O 1.4568 0.2591 -2.7106
C 0.6747 0.5044 -1.8312
O -0.6454 0.2190 -1.9381
C 1.0036 1.1035 -0.4932
C 0.9418 0.0356 0.5871
C 0.4318 0.3455 1.9696
C -0.3607 -0.3489 1.2143
C -1.6303 -1.0450 0.9720
Cl -1.3175 -2.7268 0.4431
H -0.7575 -0.2090 -2.7963
H 0.2810 1.8874 -0.2675
H 1.9995 1.5352 -0.5603
H 1.7006 -0.7359 0.4777
H 0.6403 0.8381 2.9006
H -2.2407 -1.0952 1.8675
H -2.1781 -0.5670 0.1653